Tautomeric equilibria, computed (isolated molecules, 298.15 K, ±0.5 kcal/mol)

tautomer A,tautomer B,ΔH (A to B) (kcal/mol),ΔG (A to B) (kcal/mol)
CC(=O)NCNC(=O)OCCN,CC(O)=NCN=C(O)OCCN,31.6,33.1
CC(=O)NCNC(=O)OCCN,CC(O)=NCNC(=O)OCCN,15.3,17.3
CC(=O)NCNC(=O)OCCN,CC(=O)NCN=C(O)OCCN,20.5,21.5
CC(=O)NCNC(=O)OCCN,C=C(O)NCN=C(O)OCCN,45.0,46.3